## Computed enthalpies of homolysis (gas phase, 298.15 K, from a machine-learned potential, ±3 kJ/mol)

### O=C1OCC(c2ccco2)C1[N+](=O)[O-]

| bond | radicals formed | enthalpy of homolysis (kJ/mol) |
| --- | --- | --- |
| C-C | O=C1OC[CH]C1[N+](=O)[O-] + [c]1ccco1 | 465 |
| C-H | O=C1O[CH]C(c2ccco2)C1[N+](=O)[O-] + [H] (hydrogen atom) | 415 |
| C-H | O=C1OC[C](c2ccco2)C1[N+](=O)[O-] + [H] (hydrogen atom) | 348 |
| C-H | O=C1OCC(c2[c]cco2)C1[N+](=O)[O-] + [H] (hydrogen atom) | 505 |
| C-H | O=C1OCC(c2c[c]co2)C1[N+](=O)[O-] + [H] (hydrogen atom) | 504 |
| C-H | O=C1OCC(c2cc[c]o2)C1[N+](=O)[O-] + [H] (hydrogen atom) | 504 |
| C-H | O=C1OCC(c2ccco2)[C]1[N+](=O)[O-] + [H] (hydrogen atom) | 412 |
| C-N | O=C1[CH]C(c2ccco2)CO1 + O=[N+][O-] | 218 |

### O=C1OCC(c2ccco2)C1c1ccco1

| bond | radicals formed | enthalpy of homolysis (kJ/mol) |
| --- | --- | --- |
| C-C | O=C1OC[CH]C1c1ccco1 + [c]1ccco1 | 470 |
| C-C | O=C1[CH]C(c2ccco2)CO1 + [c]1ccco1 | 450 |
| C-H | O=C1O[CH]C(c2ccco2)C1c1ccco1 + [H] (hydrogen atom) | 413 |
| C-H | O=C1OC[C](c2ccco2)C1c1ccco1 + [H] (hydrogen atom) | 354 |
| C-H | O=C1OCC(c2[c]cco2)C1c1ccco1 + [H] (hydrogen atom) | 504 |
| C-H | O=C1OCC(c2c[c]co2)C1c1ccco1 + [H] (hydrogen atom) | 503 |
| C-H | O=C1OCC(c2cc[c]o2)C1c1ccco1 + [H] (hydrogen atom) | 502 |
| C-H | O=C1OCC(c2ccco2)[C]1c1ccco1 + [H] (hydrogen atom) | 330 |
| C-H | O=C1OCC(c2ccco2)C1c1[c]cco1 + [H] (hydrogen atom) | 503 |
| C-H | O=C1OCC(c2ccco2)C1c1c[c]co1 + [H] (hydrogen atom) | 503 |
| C-H | O=C1OCC(c2ccco2)C1c1cc[c]o1 + [H] (hydrogen atom) | 502 |